**Geometry, computed (isolated molecules, Å, at the energy minimum)**

28
C8H17ClOSi
H -2.6784 0.4702 2.1220
C 0.8193 -0.7000 -2.2313
H -0.8716 0.8561 -4.9126
C -0.0444 0.7002 -4.2326
H 0.3508 2.1312 2.9761
H 1.0360 -0.8963 3.7500
H 0.6390 -1.7719 -2.3237
O -0.1093 1.4617 -3.0219
H 1.1957 0.7432 -0.6961
H 1.3221 1.9024 1.5249
H 1.6874 -0.8941 -0.2734
H -1.1745 0.1558 -0.4401
C -0.2700 0.0376 -2.9510
H -1.9169 0.1668 3.6825
C 0.9704 -1.1170 2.6834
H 0.6759 -2.1607 2.5723
H 1.9687 -0.9991 2.2600
Cl -1.0123 -2.1498 -0.0798
Si -0.2606 0.0138 1.8591
H -2.2926 -1.1817 2.6056
C 0.3207 1.7875 1.9409
C 0.9029 -0.3084 -0.7566
H -0.3488 2.4503 1.3906
H 0.9393 0.6484 -4.6822
C -0.3942 -0.4483 0.0259
H -1.2863 -0.2677 -2.7235
H 1.7760 -0.4806 -2.7073
C -1.9443 -0.1497 2.6388

Structure: C[Si](C)(C)[C@H](Cl)CC[C@@H]1CO1

23
C6H14ClFSi
H 1.9170 -1.1888 1.4127
H -1.0493 1.9256 0.3444
H 1.6293 -2.3139 -1.9950
C -0.9188 -0.2240 0.2847
H -2.3224 2.1303 2.4320
Si 0.7192 -0.4636 -0.6368
C 0.6789 -2.1131 -1.4986
Cl -2.2645 -0.3490 -0.9212
H 3.0466 -0.6380 0.1787
F -2.2126 0.1779 2.8874
H -3.1802 1.0148 1.3400
H -0.1603 1.2006 1.6834
H -1.0825 -1.0549 0.9721
H 0.4971 -2.9203 -0.7877
H 0.9493 1.9005 -1.3541
H -0.1103 -2.1429 -2.2490
H 0.1274 0.9384 -2.5855
C 0.9354 0.9310 -1.8541
C 2.0808 -0.4332 0.6431
C -1.0405 1.0881 1.0450
H 2.1528 0.5370 1.1359
H 1.8779 0.8248 -2.3933
C -2.2703 1.1726 1.9160

Structure: C[Si](C)(C)[C@H](Cl)CCF